Calculated conformers (gas phase, atoms numbered as in the SMILES, hydrogens last, machine-learned potential, ±0.1 kcal/mol):

**ON[C@@H]1C[C@H]2CCC[C@@]2(NO)[C@H]1Oc1cnsc1**

{"conformer": "1", "shape": "H19-O1-N2-C3 -126°; O1-N2-C3-C4 -170°; C8-C9-N10-O11 71°; C9-N10-O11-H32 -123°; C9-C12-O13-C14 -97°", "relative_energy_kcal_per_mol": 0.00}
{"conformer": "2", "shape": "H19-O1-N2-C3 -125°; O1-N2-C3-C4 66°; C8-C9-N10-O11 81°; C9-N10-O11-H32 -124°; C9-C12-O13-C14 -142°", "relative_energy_kcal_per_mol": 2.33}
{"conformer": "3", "shape": "H19-O1-N2-C3 -126°; O1-N2-C3-C4 70°; C8-C9-N10-O11 179°; C9-N10-O11-H32 129°; C9-C12-O13-C14 -108°", "relative_energy_kcal_per_mol": 2.61}
{"conformer": "4", "shape": "H19-O1-N2-C3 -122°; O1-N2-C3-C4 -56°; C8-C9-N10-O11 57°; C9-N10-O11-H32 130°; C9-C12-O13-C14 -93°", "relative_energy_kcal_per_mol": 3.60}
{"conformer": "5", "shape": "H19-O1-N2-C3 -130°; O1-N2-C3-C4 -176°; C8-C9-N10-O11 53°; C9-N10-O11-H32 130°; C9-C12-O13-C14 -165°", "relative_energy_kcal_per_mol": 3.93}

**ON[C@@H]1C[C@@H]2CCCCS[C@@]2(C(F)F)CNCN1**

{"conformer": "1", "shape": "H19-O1-N2-C3 -39°; O1-N2-C3-C4 177°; S10-C11-C12-F13 62°; hydrogen bond O1-H···N18 2.09 Å", "relative_energy_kcal_per_mol": 0.00}
{"conformer": "2", "shape": "H19-O1-N2-C3 122°; O1-N2-C3-C4 174°; S10-C11-C12-F13 61°; hydrogen bond N18-H···O1 2.12 Å", "relative_energy_kcal_per_mol": 1.52}
{"conformer": "3", "shape": "H19-O1-N2-C3 126°; O1-N2-C3-C4 -72°; S10-C11-C12-F13 -179°", "relative_energy_kcal_per_mol": 1.84}
{"conformer": "4", "shape": "H19-O1-N2-C3 -127°; O1-N2-C3-C4 -164°; S10-C11-C12-F13 175°", "relative_energy_kcal_per_mol": 2.67}
{"conformer": "5", "shape": "H19-O1-N2-C3 -125°; O1-N2-C3-C4 -58°; S10-C11-C12-F13 176°", "relative_energy_kcal_per_mol": 5.36}

**ON[C@@H]1C[C@@H]2CCCCS[C@]2(C(F)F)CNCN1**

{"conformer": "1", "shape": "H19-O1-N2-C3 126°; O1-N2-C3-C4 -70°; S10-C11-C12-F13 -44°", "relative_energy_kcal_per_mol": 0.00}
{"conformer": "2", "shape": "H19-O1-N2-C3 121°; O1-N2-C3-C4 173°; S10-C11-C12-F13 -49°; hydrogen bond N18-H···O1 2.12 Å", "relative_energy_kcal_per_mol": 1.31}
{"conformer": "3", "shape": "H19-O1-N2-C3 123°; O1-N2-C3-C4 -67°; S10-C11-C12-F13 -61°", "relative_energy_kcal_per_mol": 1.99}
{"conformer": "4", "shape": "H19-O1-N2-C3 -135°; O1-N2-C3-C4 -168°; S10-C11-C12-F13 72°", "relative_energy_kcal_per_mol": 2.57}
{"conformer": "5", "shape": "H19-O1-N2-C3 -136°; O1-N2-C3-C4 -166°; S10-C11-C12-F13 -59°", "relative_energy_kcal_per_mol": 3.13}

**ON[C@@H]1C[C@H]2CCCCS[C@]2(C(F)F)CNCN1**

{"conformer": "1", "shape": "H19-O1-N2-C3 -126°; O1-N2-C3-C4 -173°; S10-C11-C12-F13 64°", "relative_energy_kcal_per_mol": 0.00}
{"conformer": "2", "shape": "H19-O1-N2-C3 -133°; O1-N2-C3-C4 -160°; S10-C11-C12-F13 -164°", "relative_energy_kcal_per_mol": 0.78}
{"conformer": "3", "shape": "H19-O1-N2-C3 -40°; O1-N2-C3-C4 -177°; S10-C11-C12-F13 -37°; hydrogen bond O1-H···N18 2.10 Å", "relative_energy_kcal_per_mol": 1.03}
{"conformer": "4", "shape": "H19-O1-N2-C3 -125°; O1-N2-C3-C4 -53°; S10-C11-C12-F13 -63°", "relative_energy_kcal_per_mol": 1.22}
{"conformer": "5", "shape": "H19-O1-N2-C3 121°; O1-N2-C3-C4 176°; S10-C11-C12-F13 -172°; hydrogen bond N18-H···O1 2.21 Å", "relative_energy_kcal_per_mol": 3.13}

**ON[C@@H]1C[C@@H]2CCCNS[C@@H]2C1**

{"conformer": "1", "shape": "H13-O1-N2-C3 -124°; O1-N2-C3-C4 -170°", "relative_energy_kcal_per_mol": 0.00}
{"conformer": "2", "shape": "H13-O1-N2-C3 -127°; O1-N2-C3-C4 -57°", "relative_energy_kcal_per_mol": 0.22}
{"conformer": "3", "shape": "H13-O1-N2-C3 -123°; O1-N2-C3-C4 69°", "relative_energy_kcal_per_mol": 0.68}
{"conformer": "4", "shape": "H13-O1-N2-C3 -125°; O1-N2-C3-C4 -172°", "relative_energy_kcal_per_mol": 0.97}
{"conformer": "5", "shape": "H13-O1-N2-C3 -127°; O1-N2-C3-C4 -55°", "relative_energy_kcal_per_mol": 1.49}

**ON[C@@H]1C[C@@H]2CCCNS[C@H]2C1**

{"conformer": "1", "shape": "H13-O1-N2-C3 125°; O1-N2-C3-C4 -71°", "relative_energy_kcal_per_mol": 0.00}
{"conformer": "2", "shape": "H13-O1-N2-C3 126°; O1-N2-C3-C4 54°", "relative_energy_kcal_per_mol": 0.42}
{"conformer": "3", "shape": "H13-O1-N2-C3 126°; O1-N2-C3-C4 -76°", "relative_energy_kcal_per_mol": 0.54}
{"conformer": "4", "shape": "H13-O1-N2-C3 127°; O1-N2-C3-C4 51°", "relative_energy_kcal_per_mol": 1.06}